Electron affinities of radicals (computed, isolated molecules, 298.15 K, machine-learned potential, ±2 kJ/mol)

radical: anion, electron affinity (kJ/mol)
- COC(=O)[C]1CCCC1CO: COC(=O)[C-]1CCCC1CO, 188
- COC(=O)C1CCCC1C[O]: COC(=O)C1CCCC1C[O-], 208
- COC(=O)[C]1CCCC1F: COC(=O)[C-]1CCCC1F, 189
- COC(=O)[C]1CCCC1NC(C)=O: COC(=O)[C-]1CCCC1NC(C)=O, 190
- COC(=O)C1CCCC1[N]C(C)=O: COC(=O)C1CCCC1[N-]C(C)=O, 281
- [CH2]C(=O)NC1CCCC1C(=O)OC: [CH2-]C(=O)NC1CCCC1C(=O)OC, 159